# Calculated enthalpies of homolysis of CN(C)c1nc(OC(F)(F)F)c[nH]1 (isolated molecules, 298.15 K, some bonds left out, from a machine-learned potential, ±2 kJ/mol)

bond: radicals formed | enthalpy of homolysis (kJ/mol)
C-N: C[N]C + FC(F)(F)Oc1c[nH][c]n1 | 433.6
C-O: CN(C)c1n[c]c[nH]1 + [O]C(F)(F)F | 481.6
C-O: CN(C)c1nc([O])c[nH]1 + F[C](F)F | 291.9
C-F: CN(C)c1nc(O[C](F)F)c[nH]1 + fluorine atom, [F] | 532.1
C-H: [CH2]N(C)c1nc(OC(F)(F)F)c[nH]1 + hydrogen atom, [H] | 383.9
C-H: CN(C)c1nc(OC(F)(F)F)[c][nH]1 + hydrogen atom, [H] | 476.1
N-H: CN(C)C1=NC(OC(F)(F)F)=C[N]1 + hydrogen atom, [H] | 306.4